**Acidities (computed, isolated molecules, 298.15 K, ±2 kJ/mol)**

**CC(=O)Nc1ccnc(Br)n1**

{"ion_formed": "CC(=O)[N-]c1ccnc(Br)n1", "atom": "N", "deprotonation_enthalpy_kj_per_mol": 1408}
{"ion_formed": "[CH2-]C(=O)Nc1ccnc(Br)n1", "atom": "C", "deprotonation_enthalpy_kj_per_mol": 1473}

**CC(=O)Nc1ccnc(C2CC2)n1**

{"ion_formed": "CC(=O)[N-]c1ccnc(C2CC2)n1", "atom": "N", "deprotonation_enthalpy_kj_per_mol": 1439}
{"ion_formed": "[CH2-]C(=O)Nc1ccnc(C2CC2)n1", "atom": "C", "deprotonation_enthalpy_kj_per_mol": 1501}

**CC(=O)Nc1ccnc(CN)n1**

{"ion_formed": "CC(=O)[N-]c1ccnc(CN)n1", "atom": "N", "deprotonation_enthalpy_kj_per_mol": 1429}
{"ion_formed": "[CH2-]C(=O)Nc1ccnc(CN)n1", "atom": "C", "deprotonation_enthalpy_kj_per_mol": 1492}
{"ion_formed": "CC(=O)Nc1ccnc(C[NH-])n1", "atom": "N", "deprotonation_enthalpy_kj_per_mol": 1623}

**CC(=O)Nc1ccnc(F)n1**

{"ion_formed": "CC(=O)[N-]c1ccnc(F)n1", "atom": "N", "deprotonation_enthalpy_kj_per_mol": 1414}
{"ion_formed": "[CH2-]C(=O)Nc1ccnc(F)n1", "atom": "C", "deprotonation_enthalpy_kj_per_mol": 1478}

**CC(=O)Nc1ccnc(NC(C)=O)n1**

{"ion_formed": "CC(=O)[N-]c1ccnc(NC(C)=O)n1", "atom": "N", "deprotonation_enthalpy_kj_per_mol": 1409}
{"ion_formed": "CC(=O)[N-]c1nccc(NC(C)=O)n1", "atom": "N", "deprotonation_enthalpy_kj_per_mol": 1449}
{"ion_formed": "[CH2-]C(=O)Nc1ccnc(NC(C)=O)n1", "atom": "C", "deprotonation_enthalpy_kj_per_mol": 1477}
{"ion_formed": "[CH2-]C(=O)Nc1nccc(NC(C)=O)n1", "atom": "C", "deprotonation_enthalpy_kj_per_mol": 1521}